Electron affinities of radicals, computed (gas phase, 298.15 K, machine-learned potential, ±2 kJ/mol)

radical,anion,electron affinity (kJ/mol)
NC1OC(C=N[O])CS1,NC1OC(C=N[O-])CS1,191